Computed enthalpies of isomers (gas phase, 298.15 K):

**C14H15N3 (±1.1 kJ/mol)**

isomer	ΔH relative to the lowest isomer listed (kJ/mol)
C(=N/c1cc2c(c3c[nH]nc13)CCC2)/C1CC1	10.4
C(=N\c1cc2c(c3c[nH]nc13)CCC2)/C1CC1	0.0

**C8H12O4 (±0.9 kJ/mol)**

isomer	ΔH relative to the lowest isomer listed (kJ/mol)
O=C(/C=C\[C@H]1CO1)OCCCO	13.5
O=C(/C=C/[C@H]1CO1)OCCCO	0.0

**C8H17NO2 (±2 kJ/mol)**

isomer	ΔH relative to the lowest isomer listed (kJ/mol)
CC(C)(C)C/C(CCO)=N\O	162.5
COC(=O)[C@H](N)CC(C)(C)C	0.0

**C8H13BO2 (±2 kJ/mol)**

isomer	ΔH relative to the lowest isomer listed (kJ/mol)
OB(O)[C@H]1C[C@@H]1/C=C\C1CC1	87.8
C=CC/C=C(/B(O)O)C1CC1	75.6
C#CC[C@H]1CC[C@@H](B(O)O)C1	46.9
OB(O)[C@H]1CCC=C1C1CC1	0.0